**Electron affinities of radicals (computed, gas phase, 298.15 K, machine-learned potential, ±0.6 kcal/mol)**

radical	anion	electron affinity (kcal/mol)
[C]#CCC1CCC(c2ccc(C(F)(F)F)cc2)C1	[C-]#CCC1CCC(c2ccc(C(F)(F)F)cc2)C1	77.7
[O]C(=O)c1cc(Br)no1	O=C([O-])c1cc(Br)no1	100.3
CCOC1C(C[O])NCNC1CCc1ccnnn1	CCOC1C(C[O-])NCNC1CCc1ccnnn1	59.2
CCOC1C(CO)[N]CNC1CCc1ccnnn1	CCOC1C(CO)[N-]CNC1CCc1ccnnn1	45.3
CCOC1C(CCc2ccnnn2)[N]CNC1CO	CCOC1C(CCc2ccnnn2)[N-]CNC1CO	43.0
C=C[C](CC(C=C)C(C)(C)C)C(=O)O	C=C[C-](CC(C=C)C(C)(C)C)C(=O)O	43.0
C=CC(CC(C=C)C(C)(C)C)C([O])=O	C=CC(CC(C=C)C(C)(C)C)C(=O)[O-]	83.4
[NH]CN1CCC(CO)CC1=O	[NH-]CN1CCC(CO)CC1=O	33.2
NCN1CCC(C[O])CC1=O	NCN1CCC(C[O-])CC1=O	57.3
NCN1CCC(CO)[CH]C1=O	NCN1CCC(CO)[CH-]C1=O	42.3
[CH2]C(=O)C1CCN(N(C)C)C1	[CH2-]C(=O)C1CCN(N(C)C)C1	47.7
CC(=O)[C]1CCN(N(C)C)C1	CC(=O)[C-]1CCN(N(C)C)C1	36.4
[O]C(CCc1ccccc1)Cc1ccccc1	[O-]C(CCc1ccccc1)Cc1ccccc1	56.9
[CH2]C(=O)COC(C)=O	[CH2-]C(=O)COC(C)=O	49.5
CC(=O)[CH]OC(C)=O	CC(=O)[CH-]OC(C)=O	45.9
[CH2]C(=O)OCC(C)=O	[CH2-]C(=O)OCC(C)=O	50.1
CC[CH]C(=O)Cc1ccc(C#N)cc1	CC[CH-]C(=O)Cc1ccc(C#N)cc1	52.6
CCCC(=O)[CH]c1ccc(C#N)cc1	CCCC(=O)[CH-]c1ccc(C#N)cc1	62.5